Enthalpies of isomers, computed (gas phase, 298.15 K, ±2 kJ/mol)

C6H13BrNOP

isomer: enthalpy above the lowest of these (kJ/mol)
- CP(C)CC[C@@H](Br)C(N)=O: 0.0
- CN(CBr)C(=O)CP(C)C: 35.5
- CO/C(CBr)=N/CP(C)C: 131.9

C11H7F

- C#CC=C=Cc1ccc(F)cc1: 0.0
- C#CCC#Cc1ccc(F)cc1: 13.4
- C#CC1=C[C@@H]1c1ccc(F)cc1: 77.6

C10H11ClO

- Cl[C@@H]1CC[C@H]1Oc1ccccc1: 0.0
- ClC/C=C(/c1ccco1)C1CC1: 93.6
- ClC/C(=C\c1ccco1)C1CC1: 94.0